## Bond lengths and angles of CN[C@H]1SCC[C@@H]2SC[C@H](CCO)CN[C@H]12, calculated (isolated molecules, atoms numbered as in the SMILES, hydrogens last)

bond: length (Å)
C1-N2: 1.456
N2-C3: 1.449
C3-S4: 1.816
S4-C5: 1.810
C5-C6: 1.524
C6-C7: 1.525
C7-S8: 1.813
S8-C9: 1.813
C9-C10: 1.531
C10-C11: 1.529
C11-C12: 1.519
C12-O13: 1.419
C10-C14: 1.537
C14-N15: 1.448
N15-C16: 1.452
C16-C3: 1.535
C16-C7: 1.535

angle: value (degrees)
C1-N2-C3: 113.6
N2-C3-S4: 111.4
N2-C3-C16: 110.2
S4-C3-C16: 111.0
C3-S4-C5: 97.8
S4-C5-C6: 113.0
C5-C6-C7: 111.6
C6-C7-S8: 112.9
C6-C7-C16: 111.6
S8-C7-C16: 112.3
C7-S8-C9: 105.7
S8-C9-C10: 114.8
C9-C10-C11: 110.6
C9-C10-C14: 111.8